# Calculated reaction thermochemistry (gas phase, 298.15 K, ±0.03 eV)

| reaction | reaction enthalpy (eV) |
| --- | --- |
| C=CC1CC(=O)N(Cc2ccccc2)C1 + Cl -> O=C1CC(CCCl)CN1Cc1ccccc1 | -0.641 |
| C=CC1CC(=O)N(Cc2ccccc2)C1 + BrBr -> O=C1CC(C(Br)CBr)CN1Cc1ccccc1 | -1.269 |
| C=CC1CC(=O)N(Cc2ccccc2)C1 + C=CC=C -> O=C1CC(C2CC=CCC2)CN1Cc1ccccc1 | -1.739 |
| C=CC1CC(=O)N(Cc2ccccc2)C1 + O[N+](=O)[O-] -> C=CC1CC(=O)N(Cc2cccc([N+](=O)[O-])c2)C1 + O | -1.330 |
| C=CC1CC(=O)N(N)C1 + Cl -> NN1CC(CCCl)CC1=O | -0.640 |
| C=CC1CC(=O)N(N)C1 + C=CC=C -> NN1CC(C2CC=CCC2)CC1=O | -1.737 |
| C=CC1CC(=O)N(N)C1 + ClCl -> C=CC1CN(N)C(=O)C1Cl + Cl | -1.145 |
| C=CC1CC(=O)N(N)C1 + C -> C=C + CC1CC(=O)N(N)C1 | 0.210 |
| C=CC1CC(=O)N(O)C1 + Br -> O=C1CC(CCBr)CN1O | -0.715 |
| C=CC1CC(=O)N(O)C1 + Br -> CC(Br)C1CC(=O)N(O)C1 | -0.845 |
| C=CC1CC(=O)N(O)C1 + BrBr -> O=C1CC(C(Br)CBr)CN1O | -1.251 |
| C=CC1CC(=O)N(O)C1 + C -> C=C + CC1CC(=O)N(O)C1 | 0.204 |
| C=CC1CC(=O)N(OC)C1 + BrBr -> CON1CC(C(Br)CBr)CC1=O | -1.256 |
| C=CC1CC(=O)N(OC)C1 + ClCl -> C=CC1(Cl)CC(=O)N(OC)C1 + Cl | -1.256 |
| C=CC1CC(=O)N(OC)C1 + Br -> CON1CC(C(C)Br)CC1=O | -0.855 |
| C=CC1CC(=O)N(OC)C1 + O -> CON1CC(C(C)O)CC1=O | -0.560 |
| C=CC1CC(=O)N(S(C)(=O)=O)C1 + Br -> CC(Br)C1CC(=O)N(S(C)(=O)=O)C1 | -0.834 |
| C=CC1CC(=O)N(S(C)(=O)=O)C1 + BrBr -> CS(=O)(=O)N1CC(C(Br)CBr)CC1=O | -1.241 |
| C=CC1CC(=O)N(S(C)(=O)=O)C1 + ClCl -> C=CC1CC(=O)N(S(C)(=O)=O)C1Cl + Cl | -1.346 |
| C=CC1CC(=O)N(S(C)(=O)=O)C1 + [H][H] -> CCC1CC(=O)N(S(C)(=O)=O)C1 | -1.328 |
| C=CC1CC(=O)N(SC)C1 + ClCl -> C=CC1CN(SC)C(=O)C1Cl + Cl | -1.168 |
| C=CC1CC(=O)N(SC)C1 + Br -> CSN1CC(C(C)Br)CC1=O | -0.854 |
| C=CC1CC(=O)N(SC)C1 + O -> CSN1CC(C(C)O)CC1=O | -0.556 |
| C=CC1CC(=O)N(SC)C1 + Cl -> CSN1CC(CCCl)CC1=O | -0.634 |
| C=CC1CC(=O)N(c2ccccc2)C1 + [H][H] -> CCC1CC(=O)N(c2ccccc2)C1 | -1.319 |
| C=CC1CC(=O)N(c2ccccc2)C1 + C=CC=C -> O=C1CC(C2CC=CCC2)CN1c1ccccc1 | -1.738 |
| C=CC1CC(=O)N(c2ccccc2)C1 + BrBr -> O=C1CC(C(Br)CBr)CN1c1ccccc1 | -1.250 |
| C=CC1CC(=O)N(c2ccccc2)C1 + Cl -> CC(Cl)C1CC(=O)N(c2ccccc2)C1 | -0.778 |
| C=CN1CC(C#N)CC1=O + [H][H] -> CCN1CC(C#N)CC1=O | -1.159 |
| C=CN1CC(C#N)CC1=O + BrBr -> N#CC1CC(=O)N(C(Br)CBr)C1 | -1.128 |
| C=CN1CC(C#N)CC1=O + Br -> N#CC1CC(=O)N(CCBr)C1 | -0.577 |
| C=CN1CC(C#N)CC1=O + C -> C#N + C=CN1CC(C)CC1=O | 0.268 |